Electron affinities of radicals, calculated (isolated molecules, 298.15 K, from a machine-learned potential, ±0.5 kcal/mol)

radical: anion | electron affinity (kcal/mol)
[CH2]C(=O)Oc1cscc1N(C)C: [CH2-]C(=O)Oc1cscc1N(C)C | 51.0
[CH2]C(=O)Oc1cscc1OC(C)=O: [CH2-]C(=O)Oc1cscc1OC(C)=O | 55.4
[CH2]C(=O)Oc1cscc1S(C)(=O)=O: [CH2-]C(=O)Oc1cscc1S(C)(=O)=O | 60.5
[CH2]S(=O)(=O)c1cscc1OC(C)=O: [CH2-]S(=O)(=O)c1cscc1OC(C)=O | 58.2
[CH2]C(=O)Oc1cscc1[N+](=O)[O-]: [CH2-]C(=O)Oc1cscc1[N+](=O)[O-] | 57.1
[CH2]C(=O)c1ccsc1: [CH2-]C(=O)c1ccsc1 | 48.1
[CH2]C(=O)c1cscc1Br: [CH2-]C(=O)c1cscc1Br | 50.9